**Calculated enthalpies of isomers (gas phase, 298.15 K, machine-learned potential, ±1.2 kJ/mol)**

C10H25N2PSi:

isomer                                      relative enthalpy (kJ/mol)
CN[C@@H]1NC[C@H](P(C)C)[C@@H]1[Si](C)(C)C   18
CN[C@@H]1NC[C@@H](P(C)C)[C@H]1[Si](C)(C)C   9
CN[C@@H]1NC[C@@H](P(C)C)[C@@H]1[Si](C)(C)C  6
CN[C@@H]1NC[C@H](P(C)C)[C@H]1[Si](C)(C)C    0

C3H7N3O:

isomer                  relative enthalpy (kJ/mol)
C[C@@H](O)CN=[N+]=[N-]  245
OC[C@@H]1CN=NN1         238
C=CNC(=O)NN             139
NC(=O)[C@@H]1N[C@H]1N   112
N/C=N/CC(N)=O           33
N=C(N)CC(N)=O           0